Conformers, computed (gas phase, atoms numbered as in the SMILES, hydrogens last, ±0.4 kJ/mol)

**O=C(O)NC/C=C\OC(n1ncnn1)n1ncnn1**

conformer: shape | energy above the lowest (kJ/mol)
1: O1-C2-O3-H20 1°; O1-C2-N4-C5 14°; C2-N4-C5-C6 75°; N4-C5-C6-C7 82°; C6-C7-O8-C9 -143°; hydrogen bond N4-H···N16 2.21 Å | 0.00
2: O1-C2-O3-H20 -7°; O1-C2-N4-C5 8°; C2-N4-C5-C6 70°; N4-C5-C6-C7 -7°; C6-C7-O8-C9 -122° | 5.12
3: O1-C2-O3-H20 1°; O1-C2-N4-C5 5°; C2-N4-C5-C6 70°; N4-C5-C6-C7 -107°; C6-C7-O8-C9 126° | 6.52
4: O1-C2-O3-H20 -2°; O1-C2-N4-C5 -172°; C2-N4-C5-C6 76°; N4-C5-C6-C7 116°; C6-C7-O8-C9 -130° | 7.47
5: O1-C2-O3-H20 1°; O1-C2-N4-C5 10°; C2-N4-C5-C6 80°; N4-C5-C6-C7 117°; C6-C7-O8-C9 122° | 9.64

**O=C(O)NCN(CCO)c1cccc2c1CCCCC2**

1: O1-C2-O3-H21 1°; O1-C2-N4-C5 12°; C2-N4-C5-N6 78°; N4-C5-N6-C7 -169°; C5-N6-C7-C8 161° | 0.00
2: O1-C2-O3-H21 1°; O1-C2-N4-C5 11°; C2-N4-C5-N6 71°; N4-C5-N6-C7 -155°; C5-N6-C7-C8 90°; hydrogen bond O9-H···O1 1.93 Å | 5.08
3: O1-C2-O3-H21 0°; O1-C2-N4-C5 169°; C2-N4-C5-N6 -75°; N4-C5-N6-C7 -57°; C5-N6-C7-C8 95° | 16.03
4: O1-C2-O3-H21 0°; O1-C2-N4-C5 5°; C2-N4-C5-N6 105°; N4-C5-N6-C7 -75°; C5-N6-C7-C8 159° | 17.42
5: O1-C2-O3-H21 0°; O1-C2-N4-C5 174°; C2-N4-C5-N6 -124°; N4-C5-N6-C7 -96°; C5-N6-C7-C8 65° | 18.82

**O=C(O)NN[C@@]1(/N=N/c2ncno2)COCc2oncc21**

1: O1-C2-O3-H22 0°; O1-C2-N4-N5 -12°; C2-N4-N5-C6 105°; N4-N5-C6-N7 74°; N5-C6-N7-N8 -171° | 0.00
2: O1-C2-O3-H22 -1°; O1-C2-N4-N5 -12°; C2-N4-N5-C6 96°; N4-N5-C6-N7 -50°; N5-C6-N7-N8 -101° | 1.07
3: O1-C2-O3-H22 0°; O1-C2-N4-N5 14°; C2-N4-N5-C6 -110°; N4-N5-C6-N7 -60°; N5-C6-N7-N8 -168° | 4.18
4: O1-C2-O3-H22 0°; O1-C2-N4-N5 -9°; C2-N4-N5-C6 94°; N4-N5-C6-N7 -176°; N5-C6-N7-N8 25° | 5.99
5: O1-C2-O3-H22 0°; O1-C2-N4-N5 -15°; C2-N4-N5-C6 102°; N4-N5-C6-N7 -175°; N5-C6-N7-N8 22° | 7.87